# Electron affinities of radicals (computed, gas phase, 298.15 K, from a machine-learned potential, ±3 kJ/mol)

radical	anion	electron affinity (kJ/mol)
[CH2]C(=O)C1(NO)OCCc2nc(CO)nnc21	[CH2-]C(=O)C1(NO)OCCc2nc(CO)nnc21	254
CC(=O)C1([N]O)OCCc2nc(CO)nnc21	CC(=O)C1([N-]O)OCCc2nc(CO)nnc21	190
CC(=O)C1(N[O])OCCc2nc(CO)nnc21	CC(=O)C1(N[O-])OCCc2nc(CO)nnc21	144
CC(=O)C1(NO)OCCc2nc(C[O])nnc21	CC(=O)C1(NO)OCCc2nc(C[O-])nnc21	240
[O]B(O)CN=Cc1ccccc1	[O-]B(O)CN=Cc1ccccc1	311